Calculated bond dissociation enthalpy by substituent (isolated molecules, 298.15 K, ±0.5 kcal/mol):

substituent: molecule | product | bond dissociation enthalpy (kcal/mol)
benzyl: C[Si](C)(C)C(O)CCc1ccccc1 | [CH2][Si](C)(C)C(O)CCc1ccccc1 + [H] | 100.8
chloromethyl: C[Si](C)(C)C(O)CCCl | [CH2][Si](C)(C)C(O)CCCl + [H] | 100.9
formyl: C[Si](C)(C)C(O)CC=O | [CH2][Si](C)(C)C(O)CC=O + [H] | 100.9
methoxycarbonyl: COC(=O)CC(O)[Si](C)(C)C | [CH2][Si](C)(C)C(O)CC(=O)OC + [H] | 100.9
4-fluorophenyl: C[Si](C)(C)C(O)Cc1ccc(F)cc1 | [CH2][Si](C)(C)C(O)Cc1ccc(F)cc1 + [H] | 100.9
2-oxopropyl: CC(=O)CCC(O)[Si](C)(C)C | [CH2][Si](C)(C)C(O)CCC(C)=O + [H] | 100.9
methylthio: CSCC(O)[Si](C)(C)C | [CH2][Si](C)(C)C(O)CSC + [H] | 100.9
2-furyl: C[Si](C)(C)C(O)Cc1ccco1 | [CH2][Si](C)(C)C(O)Cc1ccco1 + [H] | 101.0
silyl: C[Si](C)(C)C(O)C[SiH3] | [CH2][Si](C)(C)C(O)C[SiH3] + [H] | 101.0
trifluoromethoxy: C[Si](C)(C)C(O)COC(F)(F)F | [CH2][Si](C)(C)C(O)COC(F)(F)F + [H] | 101.0
cyanomethyl: C[Si](C)(C)C(O)CCC#N | [CH2][Si](C)(C)C(O)CCC#N + [H] | 101.0
ethyl: CCCC(O)[Si](C)(C)C | [CH2][Si](C)(C)C(O)CCC + [H] | 101.0
hydroxymethyl: C[Si](C)(C)C(O)CCO | [CH2][Si](C)(C)C(O)CCO + [H] | 101.1
cyano: C[Si](C)(C)C(O)CC#N | [CH2][Si](C)(C)C(O)CC#N + [H] | 101.2
cyclopropyl: C[Si](C)(C)C(O)CC1CC1 | [CH2][Si](C)(C)C(O)CC1CC1 + [H] | 101.3
4-pyridyl: C[Si](C)(C)C(O)Cc1ccncc1 | [CH2][Si](C)(C)C(O)Cc1ccncc1 + [H] | 101.3
methyl: CCC(O)[Si](C)(C)C | [CH2][Si](C)(C)C(O)CC + [H] | 101.3
carboxy: C[Si](C)(C)C(O)CC(=O)O | [CH2][Si](C)(C)C(O)CC(=O)O + [H] | 101.5
H: CC(O)[Si](C)(C)C | [CH2][Si](C)(C)C(C)O + [H] | 101.5
nitro: C[Si](C)(C)C(O)C[N+](=O)[O-] | [CH2][Si](C)(C)C(O)C[N+](=O)[O-] + [H] | 101.6